Reaction enthalpies from bond strengths (calculated, gas phase, 298.15 K, bond dissociation enthalpies in kcal/mol, ±0.5 kcal/mol):

C=Cc1ccc(O)cn1 + N -> Nc1ccc(O)cn1 + C=C; broken C-C in C=Cc1ccc(O)cn1 113.3, N-H in N 107.2; formed C-N in Nc1ccc(O)cn1 104.0, C-H in C=C 110.5; ΔH 220.5 - 214.5 = 6.0 kcal/mol

CCc1ccc(C)cn1 + Br -> Cc1ccc(C(C)Br)nc1 + [H][H]; broken C-H in CCc1ccc(C)cn1 87.3, Br-H in Br 87.2; formed C-Br in Cc1ccc(C(C)Br)nc1 58.4, H-H in [H][H] 104.1; ΔH 174.5 - 162.5 = 12.0 kcal/mol

CCc1ccc(O)nc1 + Cl -> Oc1ccc(CCCl)cn1 + [H][H]; broken C-H in CCc1ccc(O)nc1 101.6, Cl-H in Cl 103.0; formed C-Cl in Oc1ccc(CCCl)cn1 85.0, H-H in [H][H] 104.1; ΔH 204.6 - 189.1 = 15.5 kcal/mol

CCc1ccc(S)nc1 + BrBr -> CCBr + Sc1ccc(Br)cn1; broken C-C in CCc1ccc(S)nc1 103.7, Br-Br in BrBr 46.0; formed C-Br in CCBr 70.9, C-Br in Sc1ccc(Br)cn1 82.3; ΔH 149.7 - 153.2 = -3.5 kcal/mol

COc1ccc(C)cn1 + CCl -> C + Cc1ccc(OCCl)nc1; broken H-C in COc1ccc(C)cn1 98.2, C-Cl in CCl 83.6; formed H-C in C 104.7, C-Cl in Cc1ccc(OCCl)nc1 82.8; ΔH 181.8 - 187.5 = -5.7 kcal/mol

COc1ccc(O)cn1 + CCl -> CO + COc1ccc(Cl)cn1; broken O-C in COc1ccc(O)cn1 110.9, C-Cl in CCl 83.6; formed O-C in CO 91.8, C-Cl in COc1ccc(Cl)cn1 97.4; ΔH 194.5 - 189.2 = 5.3 kcal/mol